Calculated electron affinities of radicals (isolated molecules, 298.15 K, machine-learned potential, ±3 kJ/mol)

| radical | anion | electron affinity (kJ/mol) |
| --- | --- | --- |
| [CH2]S(=O)(=O)c1c(SCNN)cc(N)c(C(C)=O)c1CF | [CH2-]S(=O)(=O)c1c(SCNN)cc(N)c(C(C)=O)c1CF | 267 |
| [CH2]C(=O)c1c(N)cc(SCNN)c(S(C)(=O)=O)c1CF | [CH2-]C(=O)c1c(N)cc(SCNN)c(S(C)(=O)=O)c1CF | 284 |
| CC(=O)c1c([NH])cc(SCNN)c(S(C)(=O)=O)c1CF | CC(=O)c1c([NH-])cc(SCNN)c(S(C)(=O)=O)c1CF | 303 |